Vibrations of C=COC/C=C/OC(C)=O, C7H10O3 (computed, isolated molecules, harmonic)

Frequencies (harmonic, cm-1): 38, 49, 61, 78, 109, 146, 204, 235, 275, 345, 363, 467, 524, 596, 623, 656, 713, 830, 839, 923, 953, 970, 990, 1004, 1015, 1030, 1072, 1159, 1164, 1239, 1258, 1267, 1301, 1337, 1353, 1411, 1419, 1451, 1480, 1487, 1517, 1678, 1737, 1821, 3011, 3058, 3068, 3143, 3182, 3186, 3194, 3208, 3224, 3276
Zero-point energy: 4.385 eV
Entropy at 298.15 K (vibrations below 60 cm^-1 counted as 60): 445.9 J/(mol K)
Rotational constants (GHz): 5.332, 0.408, 0.392